Dissociation curves (computed, gas phase, molecules kept rigid in the shapes that they have in contact, zero with the same shapes far apart, from a machine-learned potential, ±0.4 kJ/mol)

**COCCS and ammonia, N, S···N**

| distance (Å) | interaction energy (kJ/mol) |
| --- | --- |
| 3.14 | -11 |
| 3.34 | -19 |
| 3.54 | -21 |
| 3.74 | -20 |
| 3.94 | -17 |
| 4.24 | -13 |
| 4.54 | -9 |
| 5.04 | -4 |
| 5.54 | -2 |
| 6.54 | 0 |
| 7.54 | 0 |
| 9.54 | 0 |

**O=C(CO)CO and hydrogen cyanide, C#N, O···H**

| distance (Å) | interaction energy (kJ/mol) |
| --- | --- |
| 1.61 | -10 |
| 1.81 | -22 |
| 2.01 | -24 |
| 2.21 | -23 |
| 2.41 | -20 |
| 2.71 | -16 |
| 3.01 | -12 |
| 3.51 | -8 |
| 4.01 | -6 |
| 5.01 | -3 |
| 6.01 | -2 |
| 8.01 | -1 |